# Computed reaction enthalpies from bond strengths (isolated molecules, 298.15 K, bond dissociation enthalpies in kJ/mol, machine-learned potential, ±2 kJ/mol)

CSCC#CCSC + chloromethane (CCl) -> methane (C) + CSCC#CCSCCl; broken H-C in CSCC#CCSC 395.4, C-Cl in chloromethane (CCl) 349.7; formed H-C in methane (C) 438.0, C-Cl in CSCC#CCSCCl 325.2; ΔH 745.1 - 763.2 = -18.1 kJ/mol